Tautomers, calculated (isolated molecules, 298.15 K, ±0.5 kcal/mol)

| tautomer A | tautomer B | ΔH (A to B) (kcal/mol) | ΔG (A to B) (kcal/mol) |
| --- | --- | --- | --- |
| NCNC(=O)OCC(=O)O | NCNC(=O)OC=C(O)O | 23.8 | 24.3 |
| NCNC(=O)OCC(=O)O | NCN=C(O)OCC(=O)O | 17.2 | 18.3 |
| NCNC(=O)OCC(=O)O | NCN=C(O)OC=C(O)O | 42.1 | 43.7 |